Effects of one substituent (computed, isolated molecules, 298.15 K, ±0.6 kcal/mol):

**Bond dissociation enthalpy**

| substituent | molecule | product | bond dissociation enthalpy (kcal/mol) |
| --- | --- | --- | --- |
| 4-cyanophenyl | N#Cc1ccc(C2C=CC2)cc1 | N#Cc1ccc([C]2C=CC2)cc1 + [H] | 80.3 |
| chloromethyl | ClCC1C=CC1 | ClC[C]1C=CC1 + [H] | 89.9 |
| 4-methylphenyl | Cc1ccc(C2C=CC2)cc1 | Cc1ccc([C]2C=CC2)cc1 + [H] | 80.8 |
| methoxycarbonyl | COC(=O)C1C=CC1 | COC(=O)[C]1C=CC1 + [H] | 85.9 |
| 4-methoxyphenyl | COc1ccc(C2C=CC2)cc1 | COc1ccc([C]2C=CC2)cc1 + [H] | 80.8 |
| phenyl | C1=CC(c2ccccc2)C1 | C1=C[C](c2ccccc2)C1 + [H] | 80.9 |
| trimethylsilyl | C[Si](C)(C)C1C=CC1 | C[Si](C)(C)[C]1C=CC1 + [H] | 87.2 |
| methoxymethyl | COCC1C=CC1 | COC[C]1C=CC1 + [H] | 90.3 |
| difluoromethyl | FC(F)C1C=CC1 | FC(F)[C]1C=CC1 + [H] | 92.6 |
| 4-pyridyl | C1=CC(c2ccncc2)C1 | C1=C[C](c2ccncc2)C1 + [H] | 81.3 |
| carbamoyl | NC(=O)C1C=CC1 | NC(=O)[C]1C=CC1 + [H] | 86.6 |
| trifluoromethoxy | FC(F)(F)OC1C=CC1 | FC(F)(F)O[C]1C=CC1 + [H] | 92.2 |
| silyl | [SiH3]C1C=CC1 | [SiH3][C]1C=CC1 + [H] | 87.3 |
| formyl | O=CC1C=CC1 | O=C[C]1C=CC1 + [H] | 83.4 |
| phenoxy | C1=CC(Oc2ccccc2)C1 | C1=C[C](Oc2ccccc2)C1 + [H] | 89.9 |
| 2-hydroxyethyl | OCCC1C=CC1 | OCC[C]1C=CC1 + [H] | 89.2 |
| 4-chlorophenyl | Clc1ccc(C2C=CC2)cc1 | Clc1ccc([C]2C=CC2)cc1 + [H] | 80.8 |
| dimethylphosphino | CP(C)C1C=CC1 | CP(C)[C]1C=CC1 + [H] | 87.2 |
| nitro | O=[N+]([O-])C1C=CC1 | O=[N+]([O-])[C]1C=CC1 + [H] | 89.5 |
| 2-oxopropyl | CC(=O)CC1C=CC1 | CC(=O)C[C]1C=CC1 + [H] | 89.6 |

**Deprotonation enthalpy**

| substituent | molecule | product | deprotonation enthalpy (kcal/mol) |
| --- | --- | --- | --- |
| nitro | CN(C)c1nc2ccc([N+](=O)[O-])cc2[nH]1 | CN(C)c1nc2ccc([N+](=O)[O-])cc2[n-]1 | 326.3 |
| bromo | CN(C)c1nc2ccc(Br)cc2[nH]1 | CN(C)c1nc2ccc(Br)cc2[n-]1 | 333.5 |
| isopropyl | CC(C)c1ccc2nc(N(C)C)[nH]c2c1 | CC(C)c1ccc2nc(N(C)C)[n-]c2c1 | 339.6 |
| chloro | CN(C)c1nc2ccc(Cl)cc2[nH]1 | CN(C)c1nc2ccc(Cl)cc2[n-]1 | 334.1 |
| acetamido | CC(=O)Nc1ccc2nc(N(C)C)[nH]c2c1 | CC(=O)Nc1ccc2nc(N(C)C)[n-]c2c1 | 333.7 |
| H | CN(C)c1nc2ccccc2[nH]1 | CN(C)c1nc2ccccc2[n-]1 | 339.8 |
| carbamoyl | CN(C)c1nc2ccc(C(N)=O)cc2[nH]1 | CN(C)c1nc2ccc(C(N)=O)cc2[n-]1 | 333.1 |
| phenyl | CN(C)c1nc2ccc(-c3ccccc3)cc2[nH]1 | CN(C)c1nc2ccc(-c3ccccc3)cc2[n-]1 | 336.1 |
| acetoxy | CC(=O)Oc1ccc2nc(N(C)C)[nH]c2c1 | CC(=O)Oc1ccc2nc(N(C)C)[n-]c2c1 | 334.0 |
| hydroxy | CN(C)c1nc2ccc(O)cc2[nH]1 | CN(C)c1nc2ccc(O)cc2[n-]1 | 339.4 |
| cyclopropyl | CN(C)c1nc2ccc(C3CC3)cc2[nH]1 | CN(C)c1nc2ccc(C3CC3)cc2[n-]1 | 339.6 |
| trifluoromethyl | CN(C)c1nc2ccc(C(F)(F)F)cc2[nH]1 | CN(C)c1nc2ccc(C(F)(F)F)cc2[n-]1 | 331.1 |
| acetyl | CC(=O)c1ccc2nc(N(C)C)[nH]c2c1 | CC(=O)c1ccc2nc(N(C)C)[n-]c2c1 | 332.2 |
| ethynyl | C#Cc1ccc2nc(N(C)C)[nH]c2c1 | C#Cc1ccc2nc(N(C)C)[n-]c2c1 | 334.6 |
| hydroxymethyl | CN(C)c1nc2ccc(CO)cc2[nH]1 | CN(C)c1nc2ccc(CO)cc2[n-]1 | 335.8 |
| carboxy | CN(C)c1nc2ccc(C(=O)O)cc2[nH]1 | CN(C)c1nc2ccc(C(=O)O)cc2[n-]1 | 332.0 |
| methyl | Cc1ccc2nc(N(C)C)[nH]c2c1 | Cc1ccc2nc(N(C)C)[n-]c2c1 | 340.4 |
| vinyl | C=Cc1ccc2nc(N(C)C)[nH]c2c1 | C=Cc1ccc2nc(N(C)C)[n-]c2c1 | 336.7 |
| dimethylamino | CN(C)c1ccc2nc(N(C)C)[nH]c2c1 | CN(C)c1ccc2nc(N(C)C)[n-]c2c1 | 340.1 |
| tert-butyl | CN(C)c1nc2ccc(C(C)(C)C)cc2[nH]1 | CN(C)c1nc2ccc(C(C)(C)C)cc2[n-]1 | 339.6 |

| substituent | molecule | product | deprotonation enthalpy (kcal/mol) |
| --- | --- | --- | --- |
| isopropyl | CC(C)CC(=O)Cc1ccc(F)cc1 | CC(C)[CH-]C(=O)Cc1ccc(F)cc1 | 358.2 |
| acetoxy | CC(=O)OCC(=O)Cc1ccc(F)cc1 | CC(=O)O[CH-]C(=O)Cc1ccc(F)cc1 | 353.1 |
| amino | NCC(=O)Cc1ccc(F)cc1 | N[CH-]C(=O)Cc1ccc(F)cc1 | 357.2 |
| cyanomethyl | N#CCCC(=O)Cc1ccc(F)cc1 | N#CC[CH-]C(=O)Cc1ccc(F)cc1 | 346.6 |
| 2-oxopropyl | CC(=O)CCC(=O)Cc1ccc(F)cc1 | CC(=O)C[CH-]C(=O)Cc1ccc(F)cc1 | 350.1 |
| H | CC(=O)Cc1ccc(F)cc1 | [CH2-]C(=O)Cc1ccc(F)cc1 | 360.6 |
| silyl | O=C(C[SiH3])Cc1ccc(F)cc1 | O=C([CH-][SiH3])Cc1ccc(F)cc1 | 347.6 |